Bond strengths (computed, gas phase, 298.15 K, some bonds left out, machine-learned potential, ±0.5 kcal/mol)

N#Cc1nc(N)c[nH]1:

| bond | radicals formed | bond dissociation enthalpy (kcal/mol) |
| --- | --- | --- |
| C-C | [C]#N + Nc1c[nH][c]n1 | 136.0 |
| C-N | N#Cc1n[c]c[nH]1 + [NH2] | 109.7 |
| N-H | N#Cc1nc([NH])c[nH]1 + [H] | 89.4 |
| C-H | N#Cc1nc(N)[c][nH]1 + [H] | 113.4 |
| N-H | N#CC1=NC(N)=C[N]1 + [H] | 81.8 |

N#Cc1nc(S)c[nH]1:

| bond | radicals formed | bond dissociation enthalpy (kcal/mol) |
| --- | --- | --- |
| C-C | [C]#N + Sc1c[nH][c]n1 | 134.0 |
| C-S | N#Cc1n[c]c[nH]1 + [SH] | 92.2 |
| S-H | N#Cc1nc([S])c[nH]1 + [H] | 79.8 |
| C-H | N#Cc1nc(S)[c][nH]1 + [H] | 121.7 |
| N-H | N#CC1=NC(S)=C[N]1 + [H] | 88.1 |

NC(=O)c1c[nH]c(Br)n1:

| bond | radicals formed | bond dissociation enthalpy (kcal/mol) |
| --- | --- | --- |
| C-N | [NH2] + O=[C]c1c[nH]c(Br)n1 | 103.6 |
| C-C | N[C]=O + Brc1n[c]c[nH]1 | 110.8 |
| C-Br | NC(=O)c1c[nH][c]n1 + [Br] | 83.9 |
| C-H | NC(=O)c1[c][nH]c(Br)n1 + [H] | 122.4 |
| N-H | NC(=O)C1=C[N]C(Br)=N1 + [H] | 94.5 |

NC(=O)c1c[nH]c(C(=O)O)n1:

| bond | radicals formed | bond dissociation enthalpy (kcal/mol) |
| --- | --- | --- |
| C-N | [NH2] + O=[C]c1c[nH]c(C(=O)O)n1 | 103.2 |
| C-C | N[C]=O + O=C(O)c1n[c]c[nH]1 | 109.6 |
| C-C | NC(=O)c1c[nH][c]n1 + O=[C]O | 111.7 |
| C-O | NC(=O)c1c[nH]c([C]=O)n1 + [OH] | 111.3 |
| N-H | [NH]C(=O)c1c[nH]c(C(=O)O)n1 + [H] | 115.3 |
| C-H | NC(=O)c1[c][nH]c(C(=O)O)n1 + [H] | 122.9 |
| N-H | NC(=O)C1=C[N]C(C(=O)O)=N1 + [H] | 104.3 |
| O-H | NC(=O)c1c[nH]c(C([O])=O)n1 + [H] | 113.0 |

NC(=O)c1c[nH]c(C(F)(F)F)n1:

| bond | radicals formed | bond dissociation enthalpy (kcal/mol) |
| --- | --- | --- |
| C-N | [NH2] + O=[C]c1c[nH]c(C(F)(F)F)n1 | 104.2 |
| C-C | N[C]=O + FC(F)(F)c1n[c]c[nH]1 | 110.4 |
| C-C | NC(=O)c1c[nH][c]n1 + F[C](F)F | 111.8 |
| C-F | NC(=O)c1c[nH]c([C](F)F)n1 + [F] | 119.6 |
| C-H | NC(=O)c1[c][nH]c(C(F)(F)F)n1 + [H] | 122.9 |
| N-H | NC(=O)C1=C[N]C(C(F)(F)F)=N1 + [H] | 100.3 |

NC(=O)c1c[nH]c(C(N)=O)n1:

| bond | radicals formed | bond dissociation enthalpy (kcal/mol) |
| --- | --- | --- |
| C-N | [NH2] + NC(=O)c1nc([C]=O)c[nH]1 | 102.7 |
| C-C | N[C]=O + NC(=O)c1n[c]c[nH]1 | 109.7 |
| C-C | NC(=O)c1c[nH][c]n1 + N[C]=O | 111.0 |
| C-N | NC(=O)c1c[nH]c([C]=O)n1 + [NH2] | 105.4 |
| N-H | [NH]C(=O)c1c[nH]c(C(N)=O)n1 + [H] | 115.1 |
| C-H | NC(=O)c1[c][nH]c(C(N)=O)n1 + [H] | 122.6 |
| N-H | NC(=O)C1=C[N]C(C(N)=O)=N1 + [H] | 103.0 |
| N-H | [NH]C(=O)c1nc(C(N)=O)c[nH]1 + [H] | 116.5 |

NC(=O)c1c[nH]c(C=O)n1:

| bond | radicals formed | bond dissociation enthalpy (kcal/mol) |
| --- | --- | --- |
| C-N | [NH2] + O=[C]c1c[nH]c(C=O)n1 | 103.8 |
| C-C | N[C]=O + O=Cc1n[c]c[nH]1 | 109.8 |
| C-C | NC(=O)c1c[nH][c]n1 + [CH]=O | 105.4 |
| N-H | [NH]C(=O)c1c[nH]c(C=O)n1 + [H] | 116.1 |
| C-H | NC(=O)c1[c][nH]c(C=O)n1 + [H] | 122.3 |
| N-H | NC(=O)C1=C[N]C(C=O)=N1 + [H] | 103.0 |
| C-H | NC(=O)c1c[nH]c([C]=O)n1 + [H] | 94.2 |

NC(=O)c1c[nH]c(N)n1:

| bond | radicals formed | bond dissociation enthalpy (kcal/mol) |
| --- | --- | --- |
| C-N | [NH2] + Nc1nc([C]=O)c[nH]1 | 102.5 |
| C-C | N[C]=O + Nc1n[c]c[nH]1 | 111.1 |
| C-N | NC(=O)c1c[nH][c]n1 + [NH2] | 110.6 |
| N-H | [NH]C(=O)c1c[nH]c(N)n1 + [H] | 115.1 |
| C-H | NC(=O)c1[c][nH]c(N)n1 + [H] | 122.1 |
| N-H | NC(=O)C1=C[N]C(N)=N1 + [H] | 81.6 |
| N-H | [NH]c1nc(C(N)=O)c[nH]1 + [H] | 84.9 |